## Calculated conformers of C[C@@H]1CCSC[C@H](SCc2n[nH]c3cccc(S)c23)CC1 (isolated molecules, atoms numbered as in the SMILES, hydrogens last, ±0.4 kJ/mol)

| conformer | shape | energy above the lowest (kJ/mol) |
| --- | --- | --- |
| 1 | C6-C7-S8-C9 136°; C7-S8-C9-C10 51°; S8-C9-C10-N11 -105°; C16-C17-S18-H39 140° | 0.0 |
| 2 | C6-C7-S8-C9 170°; C7-S8-C9-C10 -55°; S8-C9-C10-N11 107°; C16-C17-S18-H39 -140° | 9.2 |
| 3 | C6-C7-S8-C9 96°; C7-S8-C9-C10 -59°; S8-C9-C10-N11 98°; C16-C17-S18-H39 110° | 12.5 |
| 4 | C6-C7-S8-C9 159°; C7-S8-C9-C10 -177°; S8-C9-C10-N11 103°; C16-C17-S18-H39 -143° | 14.7 |
| 5 | C6-C7-S8-C9 167°; C7-S8-C9-C10 -46°; S8-C9-C10-N11 107°; C16-C17-S18-H39 -141° | 15.3 |